Computed heats of reaction (gas phase, 298.15 K, from a machine-learned potential, ±0.03 eV)

| reaction | type | heat of reaction (eV) |
| --- | --- | --- |
| C#Cc1cncc(C(F)(F)F)c1 + hydrogen ([H][H]) -> C=Cc1cncc(C(F)(F)F)c1 | hydrogenation of the C#C bond to C=C | -1.817 |
| C#Cc1cncc(C(F)(F)F)c1 + chlorine (ClCl) -> C#Cc1cnc(Cl)c(C(F)(F)F)c1 + hydrogen chloride (Cl) | chlorination of the aromatic ring | -1.197 |
| C#Cc1cncc(C(F)(F)F)c1 + methane (C) -> C#Cc1cncc(C)c1 + fluoroform (FC(F)F) | exchange of groups with methane | 0.134 |
| C#Cc1cncc(C(F)(F)F)c1 + methane (C) -> acetylene (C#C) + Cc1cncc(C(F)(F)F)c1 | exchange of groups with methane | 0.283 |
| C#Cc1cncc(C(F)(F)F)c1 + nitric acid (O[N+](=O)[O-]) -> C#Cc1cncc(C(F)(F)F)c1[N+](=O)[O-] + water (O) | nitration of the aromatic ring with nitric acid | -0.793 |
| C#Cc1cncc(C(F)(F)F)c1 + chlorine (ClCl) -> C#Cc1cc(C(F)(F)F)cnc1Cl + hydrogen chloride (Cl) | chlorination of the aromatic ring | -1.262 |
| C#Cc1cncc(C(F)(F)F)c1 + nitric acid (O[N+](=O)[O-]) -> C#Cc1cc(C(F)(F)F)cnc1[N+](=O)[O-] + water (O) | nitration of the aromatic ring with nitric acid | -0.994 |
| C#Cc1cncc(C(N)=O)c1 + hydrogen ([H][H]) -> C=Cc1cncc(C(N)=O)c1 | hydrogenation of the C#C bond to C=C | -1.814 |
| C#Cc1cncc(C(N)=O)c1 + water (O) -> C#Cc1cncc(C(=O)O)c1 + ammonia (N) | hydrolysis of the C(=O)-N bond | 0.016 |
| C#Cc1cncc(C(N)=O)c1 + nitric acid (O[N+](=O)[O-]) -> C#Cc1cc(C(N)=O)cnc1[N+](=O)[O-] + water (O) | nitration of the aromatic ring with nitric acid | -1.028 |
| C#Cc1cncc(C(N)=O)c1 + methane (C) -> C#Cc1cncc(C)c1 + formamide (NC=O) | exchange of groups with methane | 0.304 |
| C#Cc1cncc(C(N)=O)c1 + chlorine (ClCl) -> C#Cc1cncc(C(N)=O)c1Cl + hydrogen chloride (Cl) | chlorination of the aromatic ring | -1.109 |
| C#Cc1cncc(C(N)=O)c1 + nitric acid (O[N+](=O)[O-]) -> C#Cc1cnc([N+](=O)[O-])c(C(N)=O)c1 + water (O) | nitration of the aromatic ring with nitric acid | -1.065 |
| C#Cc1cncc(C(N)=O)c1 + methane (C) -> acetylene (C#C) + Cc1cncc(C(N)=O)c1 | exchange of groups with methane | 0.293 |
| C#Cc1cncc(C(N)=O)c1 + chlorine (ClCl) -> C#Cc1cnc(Cl)c(C(N)=O)c1 + hydrogen chloride (Cl) | chlorination of the aromatic ring | -1.235 |
| C#Cc1cncc(C)c1 + nitric acid (O[N+](=O)[O-]) -> C#Cc1cnc([N+](=O)[O-])c(C)c1 + water (O) | nitration of the aromatic ring with nitric acid | -1.180 |
| C#Cc1cncc(C)c1 + methane (C) -> acetylene (C#C) + Cc1cncc(C)c1 | exchange of groups with methane | 0.330 |
| C#Cc1cncc(C)c1 + chlorine (ClCl) -> C#Cc1cncc(CCl)c1 + hydrogen chloride (Cl) | chlorination of a saturated carbon | -1.138 |
| C#Cc1cncc(C)c1 + nitric acid (O[N+](=O)[O-]) -> C#Cc1cc(C)cnc1[N+](=O)[O-] + water (O) | nitration of the aromatic ring with nitric acid | -1.075 |
| C#Cc1cncc(C)c1 + hydrogen ([H][H]) -> C=Cc1cncc(C)c1 | hydrogenation of the C#C bond to C=C | -1.785 |
| C#Cc1cncc(C)c1 + chlorine (ClCl) -> C#Cc1cnc(Cl)c(C)c1 + hydrogen chloride (Cl) | chlorination of the aromatic ring | -1.364 |
| C#Cc1cncc(C)c1 + chlorine (ClCl) -> C#Cc1cncc(C)c1Cl + hydrogen chloride (Cl) | chlorination of the aromatic ring | -1.270 |
| C#Cc1cncc(C=O)c1 + nitric acid (O[N+](=O)[O-]) -> C#Cc1cnc([N+](=O)[O-])c(C=O)c1 + water (O) | nitration of the aromatic ring with nitric acid | -1.044 |
| C#Cc1cncc(C=O)c1 + methanol (CO) -> C#Cc1cncc(C(O)OC)c1 | addition of methanol to the carbonyl group | -0.429 |
| C#Cc1cncc(C=O)c1 + hydrogen ([H][H]) -> C=Cc1cncc(C=O)c1 | hydrogenation of the C#C bond to C=C | -1.838 |
| C#Cc1cncc(C=O)c1 + hydrogen peroxide (OO) -> C#Cc1cncc(C(=O)O)c1 + water (O) | oxidation of the C(=O)-H group with hydrogen peroxide | -3.808 |
| C#Cc1cncc(C=O)c1 + methylamine (CN) -> C#Cc1cncc(C=NC)c1 + water (O) | imine formation with methylamine | -0.299 |
| C#Cc1cncc(C=O)c1 + chlorine (ClCl) -> C#Cc1cc(C=O)cnc1Cl + hydrogen chloride (Cl) | chlorination of the aromatic ring | -1.271 |
| C#Cc1cncc(C=O)c1 + hydrogen cyanide (C#N) -> C#Cc1cncc(C(O)C#N)c1 | addition of hydrogen cyanide to the carbonyl group | -0.386 |
| C#Cc1cncc(C=O)c1 + methane (C) -> C#Cc1cncc(C)c1 + formaldehyde (C=O) | exchange of groups with methane | 0.441 |
| C#Cc1cncc(CC)c1 + methane (C) -> acetylene (C#C) + CCc1cncc(C)c1 | exchange of groups with methane | 0.330 |
| C#Cc1cncc(CC)c1 + hydrogen ([H][H]) -> C=Cc1cncc(CC)c1 | hydrogenation of the C#C bond to C=C | -1.785 |
| C#Cc1cncc(CC)c1 + nitric acid (O[N+](=O)[O-]) -> C#Cc1cc(CC)cnc1[N+](=O)[O-] + water (O) | nitration of the aromatic ring with nitric acid | -1.085 |
| C#Cc1cncc(CC)c1 + chlorine (ClCl) -> C#Cc1cc(CC)cnc1Cl + hydrogen chloride (Cl) | chlorination of the aromatic ring | -1.284 |
| C#Cc1cncc(CC)c1 + chlorine (ClCl) -> C#Cc1cncc(CCCl)c1 + hydrogen chloride (Cl) | chlorination of a saturated carbon | -1.221 |
| C#Cc1cncc(CC)c1 + methane (C) -> C#Cc1cncc(C)c1 + ethane (CC) | exchange of groups with methane | 0.116 |
| C#Cc1cncc(CC)c1 + nitric acid (O[N+](=O)[O-]) -> C#Cc1cncc(CC)c1[N+](=O)[O-] + water (O) | nitration of the aromatic ring with nitric acid | -1.040 |
| C#Cc1cncc(CC)c1 + chlorine (ClCl) -> C#Cc1cnc(Cl)c(CC)c1 + hydrogen chloride (Cl) | chlorination of the aromatic ring | -1.350 |
| C#Cc1cncc(CN)c1 + hydrogen ([H][H]) -> C=Cc1cncc(CN)c1 | hydrogenation of the C#C bond to C=C | -1.791 |
| C#Cc1cncc(CN)c1 + chlorine (ClCl) -> C#Cc1cc(CN)cnc1Cl + hydrogen chloride (Cl) | chlorination of the aromatic ring | -1.288 |
| C#Cc1cncc(CN)c1 + nitric acid (O[N+](=O)[O-]) -> C#Cc1cnc([N+](=O)[O-])c(CN)c1 + water (O) | nitration of the aromatic ring with nitric acid | -1.186 |
| C#Cc1cncc(CN)c1 + methane (C) -> C#Cc1cncc(C)c1 + methylamine (CN) | exchange of groups with methane | 0.176 |
| C#Cc1cncc(CN)c1 + methane (C) -> acetylene (C#C) + Cc1cncc(CN)c1 | exchange of groups with methane | 0.328 |
| C#Cc1cncc(CN)c1 + chlorine (ClCl) -> C#Cc1cncc(C(N)Cl)c1 + hydrogen chloride (Cl) | chlorination of a saturated carbon | -1.441 |
| C#Cc1cncc(CN)c1 + nitric acid (O[N+](=O)[O-]) -> C#Cc1cc(CN)cnc1[N+](=O)[O-] + water (O) | nitration of the aromatic ring with nitric acid | -1.083 |
| C#Cc1cncc(CN)c1 + chlorine (ClCl) -> C#Cc1cnc(Cl)c(CN)c1 + hydrogen chloride (Cl) | chlorination of the aromatic ring | -1.353 |